# Computed geometry of C#CCCC(=O)N(C)CCl, C7H10ClNO (gas phase, Å, at the energy minimum)

Rotational constants (GHz): 1.648, 0.608, 0.476

20
C#CCCC(=O)N(C)CCl
C 1.797 0.169 -3.966
C 1.676 0.497 -2.813
C 1.497 0.871 -1.412
C 0.311 0.136 -0.796
C 0.132 0.528 0.657
O 0.867 1.327 1.200
N -0.928 -0.045 1.335
C -1.018 0.177 2.770
C -1.624 -1.160 0.822
Cl -0.777 -2.741 1.150
H 1.917 -0.114 -4.982
H 2.400 0.643 -0.848
H 1.347 1.946 -1.330
H 0.462 -0.943 -0.867
H -0.598 0.368 -1.354
H -0.578 1.140 2.999
H -2.066 0.168 3.062
H -0.485 -0.600 3.319
H -1.741 -1.112 -0.252
H -2.589 -1.254 1.306